Bond strengths of C[Si](C)(CCl)c1cc(NO)c2ccccc2c1, calculated (gas phase, 298.15 K, machine-learned potential, ±0.6 kcal/mol)

{"bond": "N-O", "radicals_formed": "C[Si](C)(CCl)c1cc([NH])c2ccccc2c1 + hydroxyl radical, [OH]", "bond_dissociation_enthalpy_kcal_per_mol": 46.2}
{"bond": "O-H", "radicals_formed": "C[Si](C)(CCl)c1cc(N[O])c2ccccc2c1 + hydrogen atom, [H]", "bond_dissociation_enthalpy_kcal_per_mol": 72.0}
{"bond": "N-H", "radicals_formed": "C[Si](C)(CCl)c1cc([N]O)c2ccccc2c1 + hydrogen atom, [H]", "bond_dissociation_enthalpy_kcal_per_mol": 72.4}
{"bond": "C-Cl", "radicals_formed": "[CH2][Si](C)(C)c1cc(NO)c2ccccc2c1 + chlorine atom, [Cl]", "bond_dissociation_enthalpy_kcal_per_mol": 81.8}
{"bond": "C-N", "radicals_formed": "C[Si](C)(CCl)c1c[c]c2ccccc2c1 + [NH]O", "bond_dissociation_enthalpy_kcal_per_mol": 84.2}
{"bond": "C-Si", "radicals_formed": "C[Si](C)c1cc(NO)c2ccccc2c1 + [CH2]Cl", "bond_dissociation_enthalpy_kcal_per_mol": 87.3}
{"bond": "C-Si", "radicals_formed": "methyl radical, [CH3] + C[Si](CCl)c1cc(NO)c2ccccc2c1", "bond_dissociation_enthalpy_kcal_per_mol": 91.2}
{"bond": "C-H", "radicals_formed": "C[Si](C)([CH]Cl)c1cc(NO)c2ccccc2c1 + hydrogen atom, [H]", "bond_dissociation_enthalpy_kcal_per_mol": 94.5}
{"bond": "C-H", "radicals_formed": "[CH2][Si](C)(CCl)c1cc(NO)c2ccccc2c1 + hydrogen atom, [H]", "bond_dissociation_enthalpy_kcal_per_mol": 101.4}
{"bond": "C-Si", "radicals_formed": "C[Si](C)CCl + ONc1c[c]cc2ccccc12", "bond_dissociation_enthalpy_kcal_per_mol": 102.9}
{"bond": "C-H", "radicals_formed": "C[Si](C)(CCl)c1cc(NO)c2[c]cccc2c1 + hydrogen atom, [H]", "bond_dissociation_enthalpy_kcal_per_mol": 111.5}
{"bond": "C-H", "radicals_formed": "C[Si](C)(CCl)c1[c]c2ccccc2c(NO)c1 + hydrogen atom, [H]", "bond_dissociation_enthalpy_kcal_per_mol": 111.7}
{"bond": "C-H", "radicals_formed": "C[Si](C)(CCl)c1[c]c(NO)c2ccccc2c1 + hydrogen atom, [H]", "bond_dissociation_enthalpy_kcal_per_mol": 112.1}
{"bond": "C-H", "radicals_formed": "C[Si](C)(CCl)c1cc(NO)c2c[c]ccc2c1 + hydrogen atom, [H]", "bond_dissociation_enthalpy_kcal_per_mol": 112.8}
{"bond": "C-H", "radicals_formed": "C[Si](C)(CCl)c1cc(NO)c2cc[c]cc2c1 + hydrogen atom, [H]", "bond_dissociation_enthalpy_kcal_per_mol": 112.9}
{"bond": "C-H", "radicals_formed": "C[Si](C)(CCl)c1cc(NO)c2ccc[c]c2c1 + hydrogen atom, [H]", "bond_dissociation_enthalpy_kcal_per_mol": 113.1}